## Conformers, computed (gas phase, atoms numbered as in the SMILES, hydrogens last, from a machine-learned potential, ±0.4 kJ/mol)

### CC(C)[C@@H]1CC[C@@](CCC2CC2)(CC(=O)[C@H]2CCCSC2)C1

| conformer | shape | energy above the lowest (kJ/mol) |
| --- | --- | --- |
| 1 | C1-C2-C4-C5 177°; C6-C7-C8-C9 66°; C7-C8-C9-C10 175°; C8-C9-C10-C11 -82°; C6-C7-C13-C14 -173°; C14 on C16 equatorial | 0.00 |
| 2 | C1-C2-C4-C5 52°; C6-C7-C8-C9 -52°; C7-C8-C9-C10 177°; C8-C9-C10-C11 -155°; C6-C7-C13-C14 -59°; C14 on C16 axial | 5.39 |
| 3 | C1-C2-C4-C5 58°; C6-C7-C8-C9 -57°; C7-C8-C9-C10 80°; C8-C9-C10-C11 144°; C6-C7-C13-C14 -60°; C14 on C16 equatorial | 13.08 |
| 4 | C1-C2-C4-C5 179°; C6-C7-C8-C9 -53°; C7-C8-C9-C10 -174°; C8-C9-C10-C11 43°; C6-C7-C13-C14 -180°; C14 on C16 equatorial | 13.34 |
| 5 | C1-C2-C4-C5 -71°; C6-C7-C8-C9 -52°; C7-C8-C9-C10 -179°; C8-C9-C10-C11 154°; C6-C7-C13-C14 -65°; C14 on C16 equatorial | 18.96 |

### CC(C)[C@@H]1CC[C@](CCC2CC2)(CC(=O)[C@@H]2CCCSC2)C1

| conformer | shape | energy above the lowest (kJ/mol) |
| --- | --- | --- |
| 1 | C1-C2-C4-C5 -59°; C6-C7-C8-C9 -63°; C7-C8-C9-C10 180°; C8-C9-C10-C11 151°; C6-C7-C13-C14 -174°; C14 on C16 axial | 0.00 |
| 2 | C1-C2-C4-C5 -60°; C6-C7-C8-C9 66°; C7-C8-C9-C10 179°; C8-C9-C10-C11 -84°; C6-C7-C13-C14 -169°; C14 on C16 axial | 5.63 |
| 3 | C1-C2-C4-C5 -60°; C6-C7-C8-C9 -173°; C7-C8-C9-C10 -171°; C8-C9-C10-C11 47°; C6-C7-C13-C14 -160°; C14 on C16 axial | 18.80 |
| 4 | C1-C2-C4-C5 -171°; C6-C7-C8-C9 75°; C7-C8-C9-C10 -64°; C8-C9-C10-C11 171°; C6-C7-C13-C14 64°; C14 on C16 axial | 21.53 |
| 5 | C1-C2-C4-C5 -63°; C6-C7-C8-C9 -62°; C7-C8-C9-C10 -172°; C8-C9-C10-C11 153°; C6-C7-C13-C14 167° | 24.36 |